Vibrations, computed (isolated molecules, harmonic)

**c1ccc2cc(S[C@H]3CCC[C@@H]4CCCC[C@H]4N3)ccc2c1, C20H25NS**

Frequencies (harmonic, cm-1): 22, 27, 35, 73, 102, 106, 122, 166, 180, 206, 224, 267, 277, 291, 309, 338, 352, 357, 387, 397, 418, 441, 455, 478, 496, 500, 515, 521, 570, 604, 617, 639, 653, 676, 752, 754, 776, 782, 795, 822, 823, 840, 861, 868, 870, 880, 906, 911, 944, 959, 959, 966, 979, 982, 991, 994, 1031, 1038, 1042, 1070, 1077, 1093, 1109, 1118, 1130, 1146, 1153, 1159, 1160, 1172, 1175, 1196, 1219, 1226, 1240, 1264, 1270, 1273, 1290, 1294, 1300, 1311, 1328, 1337, 1357, 1371, 1373, 1374, 1378, 1387, 1392, 1394, 1399, 1400, 1403, 1417, 1466, 1482, 1487, 1488, 1491, 1494, 1495, 1497, 1501, 1507, 1542, 1615, 1635, 1670, 2968, 3000, 3001, 3009, 3014, 3019, 3020, 3023, 3027, 3036, 3054, 3063, 3075, 3075, 3077, 3081, 3083, 3170, 3172, 3175, 3188, 3191, 3192, 3204, 3518
Zero-point energy: 11.153 eV
Entropy at 298.15 K (vibrations below 60 cm^-1 counted as 60): 582.3 J/(mol K)
Rotational constants (GHz): 0.469, 0.138, 0.110

**c1ccc2cc(SC[C@H]3C[C@@H]4CCCC[C@H]4CO3)ccc2c1, C20H24OS**

Frequencies (harmonic, cm-1): 12, 17, 34, 54, 93, 96, 124, 163, 181, 194, 208, 236, 258, 307, 327, 333, 349, 360, 398, 402, 415, 434, 454, 479, 482, 521, 524, 528, 553, 608, 646, 648, 657, 755, 769, 774, 777, 781, 827, 832, 839, 865, 871, 876, 881, 889, 910, 936, 958, 960, 970, 983, 989, 998, 1001, 1036, 1038, 1054, 1069, 1095, 1098, 1104, 1124, 1137, 1146, 1154, 1154, 1159, 1168, 1174, 1198, 1216, 1237, 1245, 1261, 1265, 1275, 1287, 1288, 1308, 1316, 1332, 1341, 1353, 1369, 1374, 1384, 1387, 1389, 1389, 1395, 1400, 1415, 1416, 1419, 1466, 1472, 1482, 1488, 1490, 1492, 1494, 1505, 1511, 1541, 1616, 1632, 1672, 2979, 2987, 2997, 3002, 3009, 3014, 3019, 3023, 3029, 3058, 3060, 3062, 3074, 3077, 3078, 3080, 3115, 3174, 3175, 3176, 3178, 3193, 3195, 3206
Zero-point energy: 10.807 eV
Entropy at 298.15 K (vibrations below 60 cm^-1 counted as 60): 585.1 J/(mol K)
Rotational constants (GHz): 0.361, 0.156, 0.130

**c1ccc2cc3[nH]ccc3cc2c1, C12H9N**

Frequencies (harmonic, cm-1): 104, 144, 256, 269, 301, 350, 404, 405, 420, 473, 557, 580, 607, 620, 718, 749, 758, 758, 760, 776, 838, 838, 866, 877, 892, 900, 923, 969, 988, 1031, 1089, 1102, 1135, 1162, 1179, 1185, 1253, 1284, 1300, 1318, 1393, 1403, 1417, 1456, 1482, 1510, 1540, 1572, 1621, 1662, 1685, 3170, 3173, 3177, 3178, 3191, 3204, 3252, 3270, 3699
Zero-point energy: 4.785 eV
Entropy at 298.15 K (vibrations below 60 cm^-1 counted as 60): 387.8 J/(mol K)
Rotational constants (GHz): 2.504, 0.555, 0.455

**c1ccc2cc3[nH]nnc3cc2c1, C10H7N3**

Frequencies (harmonic, cm-1): 106, 152, 273, 276, 322, 407, 409, 416, 425, 477, 554, 583, 618, 684, 750, 756, 761, 776, 791, 840, 853, 870, 899, 924, 975, 994, 996, 1028, 1038, 1133, 1150, 1180, 1198, 1257, 1284, 1302, 1305, 1373, 1414, 1423, 1440, 1486, 1510, 1548, 1632, 1664, 1686, 3176, 3180, 3194, 3196, 3203, 3208, 3688
Zero-point energy: 4.140 eV
Entropy at 298.15 K (vibrations below 60 cm^-1 counted as 60): 381.9 J/(mol K)
Rotational constants (GHz): 2.558, 0.558, 0.458

**c1ccc2cc3c(cc2c1)CCC3, C13H12**

Frequencies (harmonic, cm-1): 92, 124, 185, 256, 261, 300, 395, 400, 411, 481, 531, 567, 598, 624, 648, 728, 755, 762, 779, 815, 856, 875, 882, 888, 910, 915, 929, 970, 993, 1016, 1039, 1066, 1089, 1146, 1159, 1165, 1183, 1191, 1242, 1251, 1262, 1284, 1313, 1314, 1344, 1370, 1399, 1429, 1482, 1484, 1490, 1496, 1508, 1542, 1624, 1654, 1688, 3029, 3031, 3055, 3099, 3100, 3117, 3165, 3166, 3172, 3175, 3191, 3205
Zero-point energy: 5.744 eV
Entropy at 298.15 K (vibrations below 60 cm^-1 counted as 60): 397.2 J/(mol K)
Rotational constants (GHz): 2.353, 0.529, 0.438